**Deprotonation enthalpies of O=CCOC(=O)OCCc1ccccc1 (computed, gas phase, 298.15 K, ±3 kJ/mol)**

ion formed: atom, deprotonation enthalpy (kJ/mol)
- O=C[CH-]OC(=O)OCCc1ccccc1: C, 1483.8